# Calculated bond lengths and angles of C=C(CO/C=C/C1CCC1)c1ccc(F)cc1 (gas phase, atoms numbered as in the SMILES, hydrogens last)

| bond | length (Å) |
| --- | --- |
| C1=C2 | 1.338 |
| C2-C3 | 1.501 |
| C3-O4 | 1.424 |
| O4-C5 | 1.358 |
| C5=C6 | 1.336 |
| C6-C7 | 1.487 |
| C7-C8 | 1.550 |
| C8-C9 | 1.543 |
| C9-C10 | 1.543 |
| C2-C11 | 1.480 |
| C11:C12 | 1.398 |
| C12:C13 | 1.390 |
| C13:C14 | 1.381 |
| C14-F15 | 1.343 |
| C14:C16 | 1.383 |
| C16:C17 | 1.388 |
| C10-C7 | 1.550 |
| C17:C11 | 1.399 |
| C1-H18 | 1.081 |
| C1-H19 | 1.081 |
| C3-H20 | 1.093 |
| C3-H21 | 1.095 |
| C5-H22 | 1.082 |
| C6-H23 | 1.083 |
| C7-H24 | 1.092 |
| C8-H25 | 1.091 |
| C8-H26 | 1.088 |
| C9-H27 | 1.089 |
| C9-H28 | 1.087 |
| C10-H29 | 1.088 |
| C10-H30 | 1.091 |
| C12-H31 | 1.080 |
| C13-H32 | 1.080 |
| C16-H33 | 1.080 |
| C17-H34 | 1.081 |

| angle | value (degrees) |
| --- | --- |
| C1-C2-C3 | 119.1 |
| C1-C2-C11 | 122.7 |
| C3-C2-C11 | 118.1 |
| C2-C3-O4 | 108.7 |
| C3-O4-C5 | 115.5 |
| O4-C5-C6 | 128.1 |
| C5-C6-C7 | 122.1 |
| C6-C7-C8 | 119.1 |
| C6-C7-C10 | 119.1 |
| C8-C7-C10 | 87.4 |
| C7-C8-C9 | 88.4 |
| C8-C9-C10 | 87.9 |
| C9-C10-C7 | 88.4 |
| C2-C11-C12 | 120.9 |